**Conformers (calculated, gas phase, atoms numbered as in the SMILES, hydrogens last, ±0.4 kJ/mol)**

**N#C[C@]1(CO[C@H]2CC[C@@H]3CCC[C@@H]3C2)CCCC[C@H]1B(O)O**

conformer: shape | energy above the lowest (kJ/mol)
- 1: C2-C3-C4-O5 -63°; C3-C4-O5-C6 178°; C4-O5-C6-C7 173°; C18-C19-B20-O21 -179°; C19-B20-O21-H49 -2°; hydrogen bond O21-H···N1 2.29 Å | 0.00
- 2: C2-C3-C4-O5 -60°; C3-C4-O5-C6 165°; C4-O5-C6-C7 159°; C18-C19-B20-O21 -74°; C19-B20-O21-H49 -3°; C2 on C3 axial; C4 on C3 equatorial; B20 on C19 axial; O5 on C6 equatorial; C10 on C9 equatorial; C12 on C13 axial | 2.41
- 3: C2-C3-C4-O5 176°; C3-C4-O5-C6 -177°; C4-O5-C6-C7 158°; C18-C19-B20-O21 -114°; C19-B20-O21-H49 174°; C2 on C3 axial; C4 on C3 equatorial; B20 on C19 axial; O5 on C6 equatorial; C10 on C9 equatorial; C12 on C13 axial | 5.18
- 4: C2-C3-C4-O5 69°; C3-C4-O5-C6 -166°; C4-O5-C6-C7 174°; C18-C19-B20-O21 -173°; C19-B20-O21-H49 -11° | 5.65
- 5: C2-C3-C4-O5 70°; C3-C4-O5-C6 -172°; C4-O5-C6-C7 72°; C18-C19-B20-O21 5°; C19-B20-O21-H49 9° | 12.71

**COCOC(=O)OCC(=O)O**

- 1: C1-O2-C3-O4 -67°; O2-C3-O4-C5 -80°; C3-O4-C5-O6 -8°; O4-C5-O7-C8 -175°; C5-O7-C8-C9 73° | 0.00
- 2: C1-O2-C3-O4 -70°; O2-C3-O4-C5 -178°; C3-O4-C5-O6 2°; O4-C5-O7-C8 176°; C5-O7-C8-C9 -73° | 1.97
- 3: C1-O2-C3-O4 -67°; O2-C3-O4-C5 -84°; C3-O4-C5-O6 -9°; O4-C5-O7-C8 -179°; C5-O7-C8-C9 70° | 2.99
- 4: C1-O2-C3-O4 69°; O2-C3-O4-C5 85°; C3-O4-C5-O6 7°; O4-C5-O7-C8 -177°; C5-O7-C8-C9 72° | 3.13
- 5: C1-O2-C3-O4 71°; O2-C3-O4-C5 -178°; C3-O4-C5-O6 1°; O4-C5-O7-C8 176°; C5-O7-C8-C9 -72° | 3.32

**CC(=O)O[C@H](C)NC(=O)c1ccccc1**

- 1: C1-C2-O4-C5 180°; C2-O4-C5-C6 72°; O4-C5-N7-C8 -94°; C5-N7-C8-O9 -12°; N7-C8-C10-C11 -25° | 0.00
- 2: C1-C2-O4-C5 -173°; C2-O4-C5-C6 -87°; O4-C5-N7-C8 -77°; C5-N7-C8-O9 -7°; N7-C8-C10-C11 -163° | 2.78
- 3: C1-C2-O4-C5 -179°; C2-O4-C5-C6 -167°; O4-C5-N7-C8 67°; C5-N7-C8-O9 8°; N7-C8-C10-C11 158° | 3.78
- 4: C1-C2-O4-C5 -173°; C2-O4-C5-C6 -86°; O4-C5-N7-C8 -80°; C5-N7-C8-O9 -8°; N7-C8-C10-C11 -23° | 4.40
- 5: C1-C2-O4-C5 -175°; C2-O4-C5-C6 -86°; O4-C5-N7-C8 -81°; C5-N7-C8-O9 -6°; N7-C8-C10-C11 156° | 4.46

**NS(=O)(=O)[C@H]1CC[C@@H]2CCS[C@H]21**

- 1: H13-N1-S2-O3 -21°; N1-S2-C5-C6 178° | 0.00
- 2: H13-N1-S2-O3 28°; N1-S2-C5-C6 -68° | 4.95
- 3: H13-N1-S2-O3 2°; N1-S2-C5-C6 60° | 11.40